Vibrations of CC#C[C@H]1CC[C@@H](c2ccc(F)cc2)C1, C14H15F, computed (isolated molecules, harmonic):

Vibrational wavenumbers, cm⁻¹: 13, 32, 39, 69, 100, 117, 187, 218, 243, 282, 307, 315, 408, 412, 425, 431, 519, 530, 545, 582, 643, 671, 719, 738, 775, 831, 837, 850, 871, 920, 926, 934, 957, 985, 987, 1026, 1035, 1056, 1057, 1063, 1092, 1113, 1135, 1166, 1179, 1191, 1226, 1234, 1263, 1264, 1301, 1312, 1325, 1328, 1337, 1344, 1374, 1384, 1420, 1453, 1490, 1492, 1493, 1496, 1508, 1552, 1643, 1659, 2309, 3041, 3043, 3045, 3054, 3062, 3074, 3108, 3115, 3116, 3121, 3122, 3170, 3177, 3210, 3214
Zero-point energy: 660.4 kJ/mol
Entropy at 298.15 K (vibrations below 60 cm^-1 counted as 60): 496.2 J/(mol K)
Rotational constants (GHz): 0.951, 0.355, 0.278